Distorted molecules: calculated positions (Å), displacements from the relaxed shape (Å), forces (eV/Å, ±0.009) and work on the way back, half of force times distance (eV); atoms in the order of the SMILES, hydrogens last

CN(C)C(=O)C(=O)c1ccncc1:

C1: at (0.083, -0.325, -3.440); moved by (-0.015, 0.061, -0.041); force (3.502, -10.315, 10.143); work (0.549)
N2: at (0.376, 0.245, -2.116); moved by (0.033, 0.034, -0.016); force (-4.371, -1.065, 0.820); work (0.097)
C3: at (1.543, 1.015, -1.973); moved by (-0.031, 0.053, -0.012); force (0.103, -2.540, 4.150); work (0.094)
C4: at (-0.716, 0.180, -1.146); moved by (-0.098, 0.043, 0.013); force (-0.388, -5.409, -4.417); work (0.126)
O5: at (-1.791, -0.605, -1.459); moved by (-0.117, -0.136, -0.179); force (5.014, 4.518, 2.414); work (0.817)
C6: at (-0.318, 0.884, 0.167); moved by (0.094, -0.028, 0.026); force (-2.897, -1.156, -7.330); work (0.215)
O7: at (-0.345, 2.034, 0.014); moved by (-0.069, -0.083, -0.097); force (1.259, 7.373, -0.848); work (0.308)
C8: at (-0.536, 0.386, 1.329); moved by (-0.060, 0.235, -0.091); force (1.393, -11.431, 11.697); work (1.917)
C9: at (-0.141, 0.792, 2.645); moved by (0.167, -0.051, 0.028); force (-1.522, 7.463, -5.730); work (0.398)
C10: at (-0.342, 0.132, 3.754); moved by (-0.022, 0.005, -0.051); force (-0.117, -3.948, 6.362); work (0.171)
N11: at (-0.519, -1.229, 3.876); moved by (-0.034, -0.030, 0.007); force (0.163, 0.558, -2.442); work (0.020)
C12: at (-0.576, -2.000, 2.600); moved by (0.070, -0.152, -0.115); force (0.449, 7.465, 4.011); work (0.782)
C13: at (-0.613, -1.250, 1.484); moved by (0.037, -0.022, 0.014); force (-1.033, 0.323, -5.292); work (0.060)
H14: at (-0.745, -0.941, -3.312); moved by (0.095, -0.013, 0.051); force (-1.837, -0.436, -0.090); work (0.087)
H15: at (0.067, 0.237, -4.112); moved by (0.027, -0.153, 0.051); force (-0.610, 9.054, -10.013); work (0.956)
H16: at (0.885, -1.158, -3.728); moved by (-0.027, -0.093, -0.077); force (-0.998, 1.826, 0.786); work (0.102)
H17: at (1.514, 1.826, -2.524); moved by (-0.010, -0.069, -0.002); force (-0.237, 4.376, -2.560); work (0.147)
H18: at (2.362, 0.445, -2.306); moved by (-0.033, 0.084, 0.043); force (1.208, -0.852, -0.124); work (0.058)
H19: at (1.635, 1.270, -0.889); moved by (-0.139, 0.075, 0.033); force (0.511, -0.033, -1.175); work (0.056)
H20: at (-0.091, 2.010, 2.704); moved by (0.079, 0.096, 0.096); force (0.461, -2.982, 0.117); work (0.119)
H21: at (-0.285, 0.676, 4.807); moved by (-0.093, 0.042, 0.055); force (-0.086, -1.140, -2.451); work (0.087)
H22: at (-0.817, -2.921, 2.889); moved by (-0.033, -0.001, 0.101); force (-0.503, -3.943, -0.197); work (0.000)
H23: at (-0.828, -1.940, 0.495); moved by (-0.018, -0.135, -0.076); force (0.538, 2.296, 2.168); work (0.242)

Sum of the work: 7.408 eV. Energy above the relaxed shape: 7.597 eV

N#CC(=N)Cc1ccc(C#N)cc1:

N1: at (2.648, -1.730, 1.638); moved by (-0.076, -0.005, -0.028); force (10.038, 2.348, 0.440); work (0.393)
C2: at (1.593, -1.984, 1.591); moved by (0.009, -0.082, 0.033); force (-9.823, -2.338, -0.115); work (-0.050)
C3: at (0.162, -2.214, 1.504); moved by (0.013, -0.100, 0.071); force (0.889, 5.833, 0.290); work (0.276)
N4: at (-0.351, -3.271, 1.176); moved by (0.006, -0.014, -0.011); force (-0.401, -3.987, -0.284); work (-0.028)
C5: at (-0.689, -0.785, 1.646); moved by (0.022, 0.106, 0.062); force (-0.989, -4.666, -2.778); work (0.344)
C6: at (-0.421, 0.156, 0.536); moved by (0.046, 0.081, 0.086); force (-3.472, -4.713, -4.533); work (0.466)
C7: at (0.328, 1.248, 0.558); moved by (-0.008, 0.048, -0.066); force (0.153, -5.416, 13.468); work (0.575)
C8: at (0.623, 2.023, -0.312); moved by (0.043, -0.041, 0.123); force (0.810, 7.131, -13.001); work (0.928)
C9: at (0.021, 1.798, -1.657); moved by (0.007, -0.003, 0.025); force (-0.413, -2.658, 2.148); work (-0.029)
C10: at (0.324, 2.685, -2.676); moved by (0.067, -0.009, 0.103); force (0.439, 5.097, -5.964); work (0.315)
N11: at (0.456, 3.489, -3.602); moved by (0.006, 0.075, 0.064); force (-0.483, -4.143, 4.778); work (0.004)
C12: at (-0.812, 0.598, -1.905); moved by (-0.024, -0.075, -0.037); force (2.102, 2.467, 2.679); work (0.167)
C13: at (-0.972, -0.238, -0.787); moved by (0.049, -0.055, 0.018); force (-1.299, -0.810, 0.411); work (0.006)
H14: at (0.412, -4.002, 1.177); moved by (0.047, -0.033, 0.081); force (-1.242, 0.622, -0.361); work (0.054)
H15: at (-1.731, -1.275, 1.560); moved by (0.015, -0.046, -0.034); force (1.335, 1.409, 0.544); work (0.032)
H16: at (-0.421, -0.407, 2.549); moved by (0.066, 0.003, 0.012); force (0.289, 1.126, 2.816); work (-0.028)
H17: at (0.738, 1.376, 1.626); moved by (-0.037, -0.026, 0.034); force (-0.308, 0.357, -1.521); work (0.025)
H18: at (1.194, 2.912, -0.292); moved by (-0.006, -0.025, 0.008); force (0.669, 0.546, 0.598); work (0.006)
H19: at (-1.330, 0.498, -2.826); moved by (-0.110, 0.020, 0.012); force (-0.097, -0.349, -0.630); work (0.002)
H20: at (-1.676, -1.190, -0.986); moved by (-0.040, -0.128, -0.040); force (1.804, 2.144, 1.017); work (0.194)

Sum of the work: 3.652 eV. Energy above the relaxed shape: 3.597 eV